Electron affinities of radicals (calculated, isolated molecules, 298.15 K, machine-learned potential, ±2 kJ/mol)

radical	anion	electron affinity (kJ/mol)
[CH2]C(=O)CS(=O)(=O)NCN(C)C	[CH2-]C(=O)CS(=O)(=O)NCN(C)C	276.0
CC(=O)[CH]S(=O)(=O)NCN(C)C	CC(=O)[CH-]S(=O)(=O)NCN(C)C	306.5
CC(=O)CS(=O)(=O)[N]CN(C)C	CC(=O)CS(=O)(=O)[N-]CN(C)C	330.0